# Conformers (calculated, gas phase, atoms numbered as in the SMILES, hydrogens last, from a machine-learned potential, ±0.1 kcal/mol)

## C/C=C\[C@H](O)Cl

conformer	shape	energy above the lowest (kcal/mol)
1	C2-C3-C4-O5 -147°; C3-C4-O5-H13 -180°	0.00
2	C2-C3-C4-O5 -122°; C3-C4-O5-H13 -49°	0.38
3	C2-C3-C4-O5 47°; C3-C4-O5-H13 176°	1.83

## C/C=C/[C@H](O)OC(F)(F)F

conformer	shape	energy above the lowest (kcal/mol)
1	C2-C3-C4-O5 -6°; C3-C4-O5-H17 172°; C3-C4-O6-C7 -149°; C4-O6-C7-F8 68°	0.00
2	C2-C3-C4-O5 -125°; C3-C4-O5-H17 176°; C3-C4-O6-C7 -151°; C4-O6-C7-F8 -53°	0.12
3	C2-C3-C4-O5 125°; C3-C4-O5-H17 -47°; C3-C4-O6-C7 -147°; C4-O6-C7-F8 64°	0.22

## C/C=C/[C@H](O)Oc1ccccc1

conformer	shape	energy above the lowest (kcal/mol)
1	C2-C3-C4-O5 -17°; C3-C4-O5-H19 -55°; C3-C4-O6-C7 -164°; C4-O6-C7-C8 -10°	0.00
2	C2-C3-C4-O5 124°; C3-C4-O5-H19 -51°; C3-C4-O6-C7 -163°; C4-O6-C7-C8 165°	0.01
3	C2-C3-C4-O5 -110°; C3-C4-O5-H19 -53°; C3-C4-O6-C7 -163°; C4-O6-C7-C8 -14°	0.60
4	C2-C3-C4-O5 118°; C3-C4-O5-H19 -50°; C3-C4-O6-C7 -88°; C4-O6-C7-C8 17°	1.68